**Computed conformers of CC(C)[C@@H]1NC(=O)[C@H]1CO (gas phase, atoms numbered as in the SMILES, hydrogens last, from a machine-learned potential, ±0.4 kJ/mol)**

| conformer | shape | energy above the lowest (kJ/mol) |
| --- | --- | --- |
| 1 | C1-C2-C4-N5 172°; C6-C8-C9-O10 -67°; C8-C9-O10-H23 51°; hydrogen bond O10-H···O7 2.30 Å | 0.00 |
| 2 | C1-C2-C4-N5 -71°; C6-C8-C9-O10 45°; C8-C9-O10-H23 -72° | 4.95 |
| 3 | C1-C2-C4-N5 -72°; C6-C8-C9-O10 -67°; C8-C9-O10-H23 51°; hydrogen bond O10-H···O7 2.29 Å | 5.40 |
| 4 | C1-C2-C4-N5 -64°; C6-C8-C9-O10 171°; C8-C9-O10-H23 177° | 5.62 |
| 5 | C1-C2-C4-N5 -64°; C6-C8-C9-O10 170°; C8-C9-O10-H23 74° | 8.20 |